Calculated electron affinities of radicals (isolated molecules, 298.15 K, ±0.5 kcal/mol)

| radical | anion | electron affinity (kcal/mol) |
| --- | --- | --- |
| CSC1COC(O[O])C1 | CSC1COC(O[O-])C1 | 41.3 |